## Computed effects of one substituent (gas phase, 298.15 K, machine-learned potential, ±0.5 kcal/mol)

### Bond dissociation enthalpy

substituent,molecule,product,bond dissociation enthalpy (kcal/mol)
amino,NPCc1cccs1,N[PH] + [CH2]c1cccs1,55.8
H,PCc1cccs1,[PH2] + [CH2]c1cccs1,56.1
chloro,ClPCc1cccs1,[PH]Cl + [CH2]c1cccs1,56.3
ethyl,CCPCc1cccs1,CC[PH] + [CH2]c1cccs1,58.3
carbamoyl,NC(=O)PCc1cccs1,NC(=O)[PH] + [CH2]c1cccs1,60.3
nitro,O=[N+]([O-])PCc1cccs1,O=[N+]([O-])[PH] + [CH2]c1cccs1,61.8

substituent	molecule	product	bond dissociation enthalpy (kcal/mol)
carboxy	O=C(O)c1cccnc1OO	O=C(O)c1cc[c]nc1OO + [H]	109.7
H	2-hydroperoxypyridine, OOc1ccccn1	OOc1ccc[c]n1 + [H]	109.9
methylsulfonyl	CS(=O)(=O)c1cccnc1OO	CS(=O)(=O)c1cc[c]nc1OO + [H]	110.3
vinyl	C=Cc1cccnc1OO	C=Cc1cc[c]nc1OO + [H]	110.3
carbamoyl	NC(=O)c1cccnc1OO	NC(=O)c1cc[c]nc1OO + [H]	110.3
cyano	N#Cc1cccnc1OO	N#Cc1cc[c]nc1OO + [H]	110.3
acetoxy	CC(=O)Oc1cccnc1OO	CC(=O)Oc1cc[c]nc1OO + [H]	110.7
acetamido	CC(=O)Nc1cccnc1OO	CC(=O)Nc1cc[c]nc1OO + [H]	111.2

### Condensation of the acid with methylamine with CN

substituent,molecule,product,reaction enthalpy (kcal/mol)
methylsulfonyl,CS(=O)(=O)CC(C(=O)O)S(C)(=O)=O,CNC(=O)C(CS(C)(=O)=O)S(C)(=O)=O + O,-11.9
cyano,CS(=O)(=O)C(CC#N)C(=O)O,CNC(=O)C(CC#N)S(C)(=O)=O + O,-11.7
cyanomethyl,CS(=O)(=O)C(CCC#N)C(=O)O,CNC(=O)C(CCC#N)S(C)(=O)=O + O,-10.7
4-methylphenyl,Cc1ccc(CC(C(=O)O)S(C)(=O)=O)cc1,CNC(=O)C(Cc1ccc(C)cc1)S(C)(=O)=O + O,-10.7
H,CC(C(=O)O)S(C)(=O)=O,CNC(=O)C(C)S(C)(=O)=O + O,-10.7
methoxycarbonyl,COC(=O)CC(C(=O)O)S(C)(=O)=O,CNC(=O)C(CC(=O)OC)S(C)(=O)=O + O,-10.2